## Geometry and vibrations of CC(=O)CCSCCC(=O)O, C7H12O3S, computed (gas phase, Å, at the energy minimum)

Frequencies (harmonic, cm-1): 52, 62, 68, 94, 120, 123, 147, 180, 247, 269, 298, 355, 403, 453, 466, 544, 582, 606, 662, 714, 724, 775, 814, 858, 899, 956, 967, 976, 1049, 1054, 1079, 1158, 1178, 1192, 1224, 1231, 1269, 1303, 1321, 1332, 1373, 1397, 1425, 1455, 1472, 1473, 1477, 1488, 1496, 1766, 1798, 3043, 3050, 3050, 3068, 3079, 3090, 3119, 3119, 3129, 3130, 3162, 3740
Zero-point energy: 5.096 eV
Entropy at 298.15 K (vibrations below 60 cm^-1 counted as 60): 470.7 J/(mol K)
Rotational constants (GHz): 1.206, 0.787, 0.593

23
CC(=O)CCSCCC(=O)O C7H12O3S
C -2.136 2.193 0.191
H 0.132 -0.749 2.605
C 1.751 -1.315 -1.189
H -1.981 -0.202 1.680
H 1.896 1.831 -0.648
C -0.982 1.483 0.845
H 1.007 -0.119 1.246
H -2.083 1.988 -0.879
C 1.345 0.136 -1.203
H -2.059 3.263 0.356
C 0.126 -0.696 1.518
H -0.321 -1.882 -1.289
C 0.589 -2.223 -0.797
H -3.091 1.816 0.555
H 2.610 -1.459 -0.537
O 2.283 0.944 -0.692
H -1.436 -0.403 0.038
H 2.058 -1.552 -2.211
O 0.290 0.541 -1.626
O 0.026 2.071 1.176
S 0.328 -2.410 0.984
C -1.137 -0.014 1.012
H 0.784 -3.241 -1.133